## Calculated electron affinities of radicals (isolated molecules, 298.15 K, ±3 kJ/mol)

{"radical": "CC(C)(C)c1cccc(O[CH]C(=O)O)c1", "anion": "CC(C)(C)c1cccc(O[CH-]C(=O)O)c1", "electron_affinity_kj_per_mol": 179}
{"radical": "N#Cc1ccc(C2C(=O)OCC2[NH])cc1", "anion": "N#Cc1ccc(C2C(=O)OCC2[NH-])cc1", "electron_affinity_kj_per_mol": 212}
{"radical": "N#Cc1ccc([C]2C(=O)OCC2N)cc1", "anion": "N#Cc1ccc([C-]2C(=O)OCC2N)cc1", "electron_affinity_kj_per_mol": 270}
{"radical": "CC(C)(C)c1cccc(OCC([O])=O)c1", "anion": "CC(C)(C)c1cccc(OCC(=O)[O-])c1", "electron_affinity_kj_per_mol": 375}